Deprotonation enthalpies of c1ccc2c(c1)CCN2, computed (isolated molecules, 298.15 K, ±0.5 kcal/mol)

| ion formed | atom | deprotonation enthalpy (kcal/mol) |
| --- | --- | --- |
| c1ccc2c(c1)CC[N-]2 | N | 366.3 |